Isomers, calculated (gas phase, 298.15 K)

C8H16Si (±0.8 kJ/mol):

isomer	ΔH relative to the lowest isomer listed (kJ/mol)
C=CC/C=C\[Si](C)(C)C	6
C=CC/C=C/[Si](C)(C)C	0

C12H23N5SSi (±1.2 kJ/mol):

isomer	ΔH relative to the lowest isomer listed (kJ/mol)
C[Si](C)(C)[C@@]1(CSc2cnccn2)CNC[C@H]1NN	9
C[Si](C)(C)[C@@]1(CSc2cnccn2)CNC[C@@H]1NN	0

C12H14O3 (±3 kJ/mol):

isomer	ΔH relative to the lowest isomer listed (kJ/mol)
COc1ccc(CC(=O)CC(C)=O)cc1	71
COc1ccc(CC(=O)C[C@@H]2CO2)cc1	193
CC(=O)OCC(=O)CCc1ccccc1	0

C13H19P (±3 kJ/mol):

isomer	ΔH relative to the lowest isomer listed (kJ/mol)
C=CC(C)(C)c1ccc(P(C)C)cc1	72
CP(C)Cc1cccc(C2CCC2)c1	82
CC(C)/C=C/c1cccc(P(C)C)c1	55
CP(C)C1CCc2ccccc2CC1	0
CP(C)c1cccc(CC2CCC2)c1	92